Calculated positions (Å), relaxed molecules. Atoms in the order of the SMILES, hydrogens last

33
C13H20
C -2.59 -0.95 2.16
C -3.45 -0.10 1.24
C -2.91 -0.05 -0.19
C -1.56 0.61 -0.28
C -1.46 2.00 -0.19
C -0.22 2.61 -0.23
C 0.94 1.85 -0.36
C 0.87 0.46 -0.46
C 2.10 -0.42 -0.61
C 3.39 0.39 -0.67
C 1.99 -1.23 -1.91
C 2.19 -1.38 0.58
C -0.40 -0.13 -0.42
H -3.01 -0.98 3.17
H -2.54 -1.98 1.80
H -1.58 -0.56 2.23
H -3.52 0.92 1.63
H -4.47 -0.50 1.22
H -3.62 0.48 -0.83
H -2.84 -1.07 -0.58
H -2.36 2.60 -0.09
H -0.14 3.69 -0.16
H 1.90 2.35 -0.39
H 3.39 1.08 -1.52
H 4.24 -0.28 -0.79
H 3.54 0.97 0.24
H 2.87 -1.87 -2.03
H 1.93 -0.57 -2.77
H 1.11 -1.87 -1.91
H 3.07 -2.03 0.47
H 1.31 -2.01 0.65
H 2.29 -0.82 1.51
H -0.49 -1.21 -0.49

Bonds of each atom but hydrogen, with their lengths:
C1: C2 1.52, H14 1.09, H15 1.09, H16 1.08
C2: C1 1.52, C3 1.53, H17 1.09, H18 1.10
C3: C2 1.53, C4 1.51, H19 1.09, H20 1.09
C4: C3 1.51, C5 1.40, C13 1.38
C5: C4 1.40, C6 1.38, H21 1.09
C6: C5 1.38, C7 1.39, H22 1.09
C7: C6 1.39, C8 1.40, H23 1.08
C8: C7 1.40, C9 1.52, C13 1.40
C9: C8 1.52, C10 1.52, C11 1.54, C12 1.53
C10: C9 1.52, H24 1.09, H25 1.09, H26 1.09
C11: C9 1.54, H27 1.09, H28 1.09, H29 1.09
C12: C9 1.53, H30 1.10, H31 1.08, H32 1.09
C13: C4 1.38, C8 1.40, H33 1.09

Aromatic bonds: C4:C5, C4:C13, C5:C6, C6:C7, C7:C8, C8:C13

SMILES: CCCc1cccc(C(C)(C)C)c1

32
C14H14F3N
N 0.60 -0.14 4.38
C 0.48 0.83 3.76
C 0.33 2.03 2.94
C -1.04 2.02 2.24
C -1.13 0.88 1.23
C 0.00 0.96 0.19
C -0.10 -0.16 -0.81
C 0.01 -1.50 -0.42
C -0.08 -2.52 -1.34
C -0.27 -2.23 -2.69
C -0.41 -3.34 -3.69
F 0.28 -4.43 -3.33
F 0.02 -2.98 -4.90
F -1.69 -3.71 -3.83
C -0.37 -0.91 -3.10
C -0.29 0.12 -2.17
C 1.36 0.98 0.89
C 1.46 2.11 1.90
H 0.38 2.89 3.61
H -1.84 1.94 2.97
H -1.16 2.98 1.73
H -2.10 0.92 0.72
H -1.08 -0.08 1.75
H -0.11 1.90 -0.35
H 0.16 -1.74 0.63
H 0.00 -3.55 -1.02
H -0.51 -0.68 -4.15
H -0.36 1.15 -2.49
H 1.52 0.02 1.40
H 2.15 1.07 0.15
H 1.36 3.07 1.39
H 2.42 2.10 2.40

Bonds of each atom but hydrogen, with their lengths:
N1: C2 1.16
C2: N1 1.16, C3 1.46
C3: C2 1.46, C4 1.54, C18 1.54, H19 1.09
C4: C3 1.54, C5 1.53, H20 1.09, H21 1.09
C5: C4 1.53, C6 1.54, H22 1.10, H23 1.09
C6: C5 1.54, C7 1.50, C17 1.53, H24 1.09
C7: C6 1.50, C8 1.40, C16 1.40
C8: C7 1.40, C9 1.38, H25 1.09
C9: C8 1.38, C10 1.39, H26 1.08
C10: C9 1.39, C11 1.50, C15 1.39
C11: C10 1.50, F12 1.34, F13 1.33, F14 1.34
F12: C11 1.34
F13: C11 1.33
F14: C11 1.34
C15: C10 1.39, C16 1.39, H27 1.08
C16: C7 1.40, C15 1.39, H28 1.08
C17: C6 1.53, C18 1.52, H29 1.10, H30 1.09
C18: C3 1.54, C17 1.52, H31 1.09, H32 1.08

Triple bond: N1#C2
Aromatic bonds: C7:C8, C7:C16, C8:C9, C9:C10, C10:C15, C15:C16

SMILES: N#C[C@@H]1CC[C@H](c2ccc(C(F)(F)F)cc2)CC1